Binding of pairs of molecules, calculated (isolated molecules, best geometry found, against the relaxed molecules far apart, from a machine-learned potential, ±0.1 kcal/mol)

| pair | binding energy (kcal/mol) | closest contact |
| --- | --- | --- |
| C=C([SiH3])C1CC1 with CCl | 2.9 | H···H 2.68 Å |
| CC=O with FC(F)F | 4.2 | O···H 2.29 Å |
| CC(C)/C=C/N with c1ccncc1 | 5.5 | H···N 2.17 Å |
| O=C(Br)CCF with F | 5.9 | O···H 1.77 Å |
| CCCCCN with O=c1cccc[nH]1 | 11.5 | N···H 1.92 Å |
| NC(N)=[NH2+] with OO | 17.3 | H···O 1.94 Å |